Conformers (computed, isolated molecules, atoms numbered as in the SMILES, hydrogens last, from a machine-learned potential, ±0.4 kJ/mol)

**CC(=O)N[C@]1(C)[C@@](Br)(C#N)[C@@]1(CNc1cccnc1)C(F)(F)F**

conformer,shape,relative energy (kJ/mol)
1,C1-C2-N4-C5 178°; C2-N4-C5-C6 -67°; C7-C11-C12-N13 -154°; C11-C12-N13-C14 167°; C12-N13-C14-C15 -158°; hydrogen bond N13-H···O3 2.05 Å,0.0
2,C1-C2-N4-C5 174°; C2-N4-C5-C6 -74°; C7-C11-C12-N13 68°; C11-C12-N13-C14 -155°; C12-N13-C14-C15 -172°,9.8
3,C1-C2-N4-C5 -176°; C2-N4-C5-C6 66°; C7-C11-C12-N13 73°; C11-C12-N13-C14 -164°; C12-N13-C14-C15 -171°,21.6
4,C1-C2-N4-C5 -170°; C2-N4-C5-C6 65°; C7-C11-C12-N13 72°; C11-C12-N13-C14 -153°; C12-N13-C14-C15 31°,21.8

**NC[C@H](N[C@]1(CO)OC[C@]1(NN)C(F)F)c1ccc(C(N)=O)cc1**

conformer,shape,relative energy (kJ/mol)
1,H25-N1-C2-C3 173°; N1-C2-C3-N4 -56°; C2-C3-N4-C5 142°; C3-N4-C5-C6 67°; N4-C5-C6-O7 56°; hydrogen bond N4-H···N1 2.24 Å; hydrogen bond N12-H···O7 2.06 Å,0.0
2,H25-N1-C2-C3 -78°; N1-C2-C3-N4 53°; C2-C3-N4-C5 67°; C3-N4-C5-C6 44°; N4-C5-C6-O7 48°,3.2
3,H25-N1-C2-C3 -68°; N1-C2-C3-N4 -55°; C2-C3-N4-C5 147°; C3-N4-C5-C6 63°; N4-C5-C6-O7 -170°; hydrogen bond N4-H···N1 2.21 Å; hydrogen bond N11-H···O7 2.13 Å,9.8
4,H25-N1-C2-C3 158°; N1-C2-C3-N4 51°; C2-C3-N4-C5 166°; C3-N4-C5-C6 87°; N4-C5-C6-O7 58°,18.2
5,H25-N1-C2-C3 -167°; N1-C2-C3-N4 -175°; C2-C3-N4-C5 59°; C3-N4-C5-C6 56°; N4-C5-C6-O7 55°; hydrogen bond O7-H···N4 2.21 Å,19.0

**NC[C@H](N[C@]1(CO)OC[C@@]1(NN)C(F)F)c1ccc(C(N)=O)cc1**

conformer,shape,relative energy (kJ/mol)
1,H25-N1-C2-C3 -66°; N1-C2-C3-N4 -53°; C2-C3-N4-C5 142°; C3-N4-C5-C6 68°; N4-C5-C6-O7 64°; hydrogen bond N4-H···N1 2.14 Å,0.0
2,H25-N1-C2-C3 171°; N1-C2-C3-N4 -57°; C2-C3-N4-C5 164°; C3-N4-C5-C6 -23°; N4-C5-C6-O7 -62°; hydrogen bond N4-H···N1 2.24 Å; hydrogen bond N11-H···N4 2.18 Å,7.6
3,H25-N1-C2-C3 70°; N1-C2-C3-N4 56°; C2-C3-N4-C5 106°; C3-N4-C5-C6 76°; N4-C5-C6-O7 -171°; hydrogen bond O7-H···O8 2.25 Å,7.9
4,H25-N1-C2-C3 171°; N1-C2-C3-N4 -178°; C2-C3-N4-C5 144°; C3-N4-C5-C6 62°; N4-C5-C6-O7 -172°,11.6
5,H25-N1-C2-C3 171°; N1-C2-C3-N4 -175°; C2-C3-N4-C5 64°; C3-N4-C5-C6 52°; N4-C5-C6-O7 174°,17.1

**NC[C@H](N[C@@]1(CO)OC[C@]1(NN)C(F)F)c1ccc(C(N)=O)cc1**

conformer,shape,relative energy (kJ/mol)
1,H25-N1-C2-C3 177°; N1-C2-C3-N4 49°; C2-C3-N4-C5 74°; C3-N4-C5-C6 -81°; N4-C5-C6-O7 -44°; hydrogen bond O7-H···N1 1.97 Å,0.0
2,H25-N1-C2-C3 -52°; N1-C2-C3-N4 -51°; C2-C3-N4-C5 111°; C3-N4-C5-C6 -145°; N4-C5-C6-O7 -48°,5.3
3,H25-N1-C2-C3 59°; N1-C2-C3-N4 180°; C2-C3-N4-C5 153°; C3-N4-C5-C6 -124°; N4-C5-C6-O7 57°,6.9
4,H25-N1-C2-C3 -176°; N1-C2-C3-N4 -179°; C2-C3-N4-C5 121°; C3-N4-C5-C6 -79°; N4-C5-C6-O7 -59°; hydrogen bond O7-H···N4 2.26 Å,10.8
5,H25-N1-C2-C3 -159°; N1-C2-C3-N4 -57°; C2-C3-N4-C5 129°; C3-N4-C5-C6 -30°; N4-C5-C6-O7 -63°; hydrogen bond O7-H···N1 1.96 Å,15.4

**NC[C@H](N[C@@]1(CO)OC[C@@]1(NN)C(F)F)c1ccc(C(N)=O)cc1**

conformer,shape,relative energy (kJ/mol)
1,H25-N1-C2-C3 -74°; N1-C2-C3-N4 -58°; C2-C3-N4-C5 150°; C3-N4-C5-C6 -94°; N4-C5-C6-O7 178°; hydrogen bond N4-H···N1 2.23 Å,0.0
2,H25-N1-C2-C3 -73°; N1-C2-C3-N4 180°; C2-C3-N4-C5 148°; C3-N4-C5-C6 58°; N4-C5-C6-O7 170°; hydrogen bond N11-H···O7 2.27 Å,6.7
3,H25-N1-C2-C3 -85°; N1-C2-C3-N4 -68°; C2-C3-N4-C5 136°; C3-N4-C5-C6 -69°; N4-C5-C6-O7 -45°; hydrogen bond O7-H···N1 1.99 Å,12.9
4,H25-N1-C2-C3 61°; N1-C2-C3-N4 180°; C2-C3-N4-C5 148°; C3-N4-C5-C6 57°; N4-C5-C6-O7 172°,15.2
5,H25-N1-C2-C3 -74°; N1-C2-C3-N4 -54°; C2-C3-N4-C5 151°; C3-N4-C5-C6 71°; N4-C5-C6-O7 55°; hydrogen bond N4-H···N1 2.23 Å; hydrogen bond O7-H···N4 2.24 Å,24.4

**CC(=O)OCC(=O)/C=C/CC(C)(C)C**

conformer,shape,relative energy (kJ/mol)
1,C1-C2-O4-C5 -172°; C2-O4-C5-C6 74°; O4-C5-C6-O7 1°; C5-C6-C8-C9 179°; C8-C9-C10-C11 116°,0.0
2,C1-C2-O4-C5 -172°; C2-O4-C5-C6 74°; O4-C5-C6-O7 1°; C5-C6-C8-C9 0°; C8-C9-C10-C11 -115°,0.0
3,C1-C2-O4-C5 -171°; C2-O4-C5-C6 74°; O4-C5-C6-O7 1°; C5-C6-C8-C9 -180°; C8-C9-C10-C11 -115°,0.4
4,C1-C2-O4-C5 -172°; C2-O4-C5-C6 75°; O4-C5-C6-O7 0°; C5-C6-C8-C9 1°; C8-C9-C10-C11 115°,0.6
5,C1-C2-O4-C5 -179°; C2-O4-C5-C6 -71°; O4-C5-C6-O7 164°; C5-C6-C8-C9 177°; C8-C9-C10-C11 -117°,4.6